# Conformers, computed (isolated molecules, atoms numbered as in the SMILES, hydrogens last, ±0.004 eV)

## COC(=O)[C@H]1CCN(c2ccccc2)C(=O)C1

| conformer | shape | ΔE (eV) |
| --- | --- | --- |
| 1 | C1-O2-C3-O4 0°; O2-C3-C5-C6 175°; C7-N8-C9-C10 -34° | 0.000 |
| 2 | C1-O2-C3-O4 1°; O2-C3-C5-C6 79°; C7-N8-C9-C10 144° | 0.002 |
| 3 | C1-O2-C3-O4 0°; O2-C3-C5-C6 72°; C7-N8-C9-C10 38° | 0.013 |
| 4 | C1-O2-C3-O4 0°; O2-C3-C5-C6 79°; C7-N8-C9-C10 -144° | 0.014 |
| 5 | C1-O2-C3-O4 0°; O2-C3-C5-C6 -106°; C7-N8-C9-C10 33° | 0.017 |

## O=C[C@H]1CC[C@@H](c2ccccc2)C1

| conformer | shape | ΔE (eV) |
| --- | --- | --- |
| 1 | O1-C2-C3-C4 -111°; C5-C6-C7-C8 -110° | 0.000 |
| 2 | O1-C2-C3-C4 2°; C5-C6-C7-C8 -122° | 0.033 |
| 3 | O1-C2-C3-C4 126°; C5-C6-C7-C8 58° | 0.045 |
| 4 | O1-C2-C3-C4 6°; C5-C6-C7-C8 175° | 0.070 |

## CS(=O)(=O)c1nccc(CN)n1

| conformer | shape | ΔE (eV) |
| --- | --- | --- |
| 1 | C1-S2-C5-N6 -4°; C8-C9-C10-N11 -17°; C9-C10-N11-H20 164° | 0.000 |
| 2 | C1-S2-C5-N6 0°; C8-C9-C10-N11 -143°; C9-C10-N11-H20 -53° | 0.014 |
| 3 | C1-S2-C5-N6 1°; C8-C9-C10-N11 -180°; C9-C10-N11-H20 -59° | 0.016 |
| 4 | C1-S2-C5-N6 173°; C8-C9-C10-N11 154°; C9-C10-N11-H20 54° | 0.062 |

## C=C/C=C/C=C\C=C/CC

| conformer | shape | ΔE (eV) |
| --- | --- | --- |
| 1 | C1-C2-C3-C4 180°; C3-C4-C5-C6 -180°; C5-C6-C7-C8 -179°; C7-C8-C9-C10 -110° | 0.000 |
| 2 | C1-C2-C3-C4 179°; C3-C4-C5-C6 176°; C5-C6-C7-C8 -52°; C7-C8-C9-C10 -127° | 0.093 |
| 3 | C1-C2-C3-C4 -180°; C3-C4-C5-C6 -175°; C5-C6-C7-C8 56°; C7-C8-C9-C10 -128° | 0.104 |
| 4 | C1-C2-C3-C4 -28°; C3-C4-C5-C6 179°; C5-C6-C7-C8 179°; C7-C8-C9-C10 109° | 0.135 |
| 5 | C1-C2-C3-C4 180°; C3-C4-C5-C6 180°; C5-C6-C7-C8 180°; C7-C8-C9-C10 0° | 0.144 |